Computed reaction thermochemistry (gas phase, 298.15 K, machine-learned potential, ±0.03 eV)

reaction: heat of reaction (eV) | ΔG (eV)
COC(O)(C#N)C(O)Cl + hydrogen chloride, Cl → COC(O)(C#N)CO + chlorine, ClCl: 1.261 | 1.233
N#CC(O)(CO)OCCl + hydrogen chloride, Cl → COC(O)(C#N)CO + chlorine, ClCl: 1.164 | 1.136
COC(O)(C#N)C=O + hydrogen, [H][H] → COC(O)(C#N)CO: -1.029 | -0.637
hydrogen cyanide, C#N + COC(C)(O)CO → COC(O)(C#N)CO + methane, C: -0.057 | -0.050
COC(O)(CF)C(O)C#N → COC(O)(C=O)CF + hydrogen cyanide, C#N: 0.657 | 0.161
COC(O)(C=O)C(F)Cl + hydrogen chloride, Cl → COC(O)(C=O)CF + chlorine, ClCl: 1.241 | 1.212
COC(O)(CO)CF → COC(O)(C=O)CF + hydrogen, [H][H]: 0.949 | 0.551
COC(O)(CF)C(=O)O + water, O → COC(O)(C=O)CF + hydrogen peroxide, OO: 3.774 | 3.709
CCC(O)(OC)SC + fluoromethane, CF → COC(O)(CCF)SC + methane, C: -0.307 | -0.263
COC(O)(CCF)S(C)=O + water, O → COC(O)(CCF)SC + hydrogen peroxide, OO: 2.268 | 2.177
CCCF + COC(O)SC → COC(O)(CCF)SC + methane, C: -0.343 | -0.213
COC(O)(CC(F)Cl)SC + hydrogen chloride, Cl → COC(O)(CCF)SC + chlorine, ClCl: 1.230 | 1.192